**Computed enthalpies of isomers (isolated molecules, 298.15 K, machine-learned potential, ±1.2 kJ/mol)**

C16H30N2O4S

{"isomer": "CCO[C@H]1CC[C@@H](C(=O)O[C@@H]2C[C@@H](CN)CSC[C@H]2NO)CC1", "enthalpy_above_the_lowest_of_these_kj_per_mol": 0}
{"isomer": "CCO[C@H]1CC[C@H](C(=O)O[C@@H]2C[C@@H](CN)CSC[C@@H]2NO)CC1", "enthalpy_above_the_lowest_of_these_kj_per_mol": 10}
{"isomer": "CCO[C@H]1CC[C@@H](C(=O)O[C@@H]2C[C@H](CN)CSC[C@@H]2NO)CC1", "enthalpy_above_the_lowest_of_these_kj_per_mol": 24}
{"isomer": "CCO[C@H]1CC[C@@H](C(=O)O[C@@H]2C[C@@H](CN)CSC[C@@H]2NO)CC1", "enthalpy_above_the_lowest_of_these_kj_per_mol": 37}

C10H12N2O

{"isomer": "NC(=O)C/C=C/c1ccc(N)cc1", "enthalpy_above_the_lowest_of_these_kj_per_mol": 0}
{"isomer": "NC(=O)C/C=C\\c1ccc(N)cc1", "enthalpy_above_the_lowest_of_these_kj_per_mol": 6}